Calculated positions (Å), displacements from the relaxed shape (Å), forces (kcal/mol/Å, ±0.2) and work on the way back, half of force times distance (kcal/mol), distorted molecules. Atoms in the order of the SMILES, hydrogens last

C[S@](=O)C/C(O)=C\OC(F)(F)F

{"atoms": ["C", "S", "O", "C", "C", "O", "C", "O", "C", "F", "F", "F", "H", "H", "H", "H", "H", "H", "H"],
 "positions": [[-0.137, 1.057, 2.264], [0.241, 2.265, 0.954], [-0.991, 2.897, 0.742], [0.604, 1.123, -0.315], [-0.684, 0.276, -0.562], [-1.756, 1.02, -0.939], [-0.692, -1.08, -0.63], [0.438, -1.681, -0.338], [1.01, -2.454, -1.288], [0.12, -3.327, -1.778], [2.006, -3.111, -0.795], [1.461, -1.694, -2.284], [0.753, 0.414, 2.479], [-0.397, 1.568, 3.202], [-0.938, 0.422, 1.956], [0.799, 1.8, -1.115], [1.407, 0.548, -0.15], [-1.788, 1.884, -0.476], [-1.577, -1.565, -0.874]],
 "displacements": [[-0.036, 0.055, -0.038], [-0.05, 0.029, -0.111], [-0.004, -0.049, -0.007], [0.045, 0.018, 0.018], [-0.02, -0.033, 0.077], [0.037, 0.026, -0.005], [-0.001, -0.054, 0.016], [-0.023, 0.064, -0.026], [0.018, 0.013, 0.031], [-0.003, 0.007, 0.058], [-0.017, 0.025, 0.041], [0.04, 0.001, 0.035], [-0.03, 0.021, -0.006], [-0.025, 0.019, 0.0], [-0.005, 0.032, -0.004], [-0.004, 0.034, 0.05], [-0.006, 0.075, -0.046], [-0.03, 0.041, -0.026], [-0.003, 0.039, -0.006]],
 "forces": [[37.4, -5.2, 16.8], [120.1, -43.6, 92.2], [-115.0, 61.6, -38.7], [-109.1, 3.2, -23.2], [25.3, 14.0, -27.5], [-10.8, -10.1, 1.4], [-30.8, 104.5, -4.8], [66.5, -53.9, 29.3], [-27.6, 10.7, -12.8], [5.8, 3.5, -4.5], [17.1, -9.5, 15.2], [-1.3, -2.7, -7.6], [-12.9, 12.5, -6.8], [1.3, 3.2, -12.3], [-14.1, -6.1, -7.4], [0.1, 3.9, -26.5], [68.2, -44.1, 23.3], [7.2, -12.1, 0.9], [-27.2, -29.7, -7.0]],
 "work": [[1.1], [8.8], [1.1], [2.6], [1.5], [0.3], [2.8], [2.9], [0.4], [0.1], [0.0], [0.2], [-0.3], [0.0], [0.0], [0.6], [2.4], [0.4], [0.5]]}

Sum of the work: 25.4 kcal/mol. Energy above the relaxed shape: 24.5 kcal/mol

O=[N+]([O-])N1CCN(Br)CC1

{"atoms": ["O", "N", "O", "N", "C", "C", "N", "Br", "C", "C", "H", "H", "H", "H", "H", "H", "H", "H"],
 "positions": [[0.66, 3.093, -0.905], [0.159, 1.979, -1.479], [0.008, 1.694, -2.623], [0.346, 0.79, -0.66], [-0.484, -0.108, -1.189], [-0.268, -1.477, -0.286], [-0.556, -1.232, 1.109], [-0.129, -2.862, 2.096], [0.518, -0.231, 1.592], [0.138, 1.086, 0.811], [-1.706, -0.164, -1.164], [-0.332, -0.439, -2.246], [0.828, -1.844, -0.547], [-0.902, -2.435, -0.696], [1.471, -0.668, 1.434], [0.243, -0.079, 2.681], [-0.906, 1.562, 0.935], [0.864, 1.789, 0.951]],
 "displacements": [[0.178, 0.104, -0.006], [-0.038, 0.047, -0.045], [0.111, -0.087, -0.017], [0.072, 0.006, -0.012], [0.038, 0.223, -0.035], [-0.075, 0.091, 0.054], [-0.084, 0.051, 0.041], [0.019, -0.006, 0.024], [0.074, 0.009, 0.057], [0.001, 0.046, 0.028], [-0.116, -0.061, -0.083], [-0.065, 0.058, -0.052], [-0.027, 0.007, -0.053], [-0.072, -0.049, -0.031], [-0.02, -0.142, 0.055], [-0.035, -0.001, 0.084], [-0.029, 0.181, -0.08], [0.022, -0.023, -0.116]],
 "forces": [[-60.1, -78.3, -58.5], [116.0, 56.3, 73.9], [-21.0, 43.3, -28.3], [-4.2, 90.1, 40.4], [-123.0, -201.4, -12.7], [20.5, -54.0, -76.4], [37.8, 6.8, 13.2], [-6.8, 8.5, -8.6], [-106.9, 17.9, 13.4], [-25.1, -43.5, -33.2], [56.1, 40.2, 8.9], [13.6, 11.6, 25.7], [-38.1, 18.6, 23.2], [23.9, 62.6, 22.0], [24.8, 5.3, -5.5], [19.2, -1.8, -27.9], [35.4, -29.1, 7.6], [38.0, 47.0, 22.4]],
 "work": [[9.2], [2.5], [2.8], [0.1], [24.6], [5.3], [1.1], [0.2], [3.5], [1.5], [4.8], [0.8], [0.0], [2.7], [0.8], [1.5], [3.5], [1.4]]}

Sum of the work: 66.4 kcal/mol. Energy above the relaxed shape: 69.5 kcal/mol

OCC(O)(O)Cc1ccc(F)cc1

{"atoms": ["O", "C", "C", "O", "O", "C", "C", "C", "C", "C", "F", "C", "C", "H", "H", "H", "H", "H", "H", "H", "H", "H", "H", "H"],
 "positions": [[-3.268, -1.365, 1.803], [-2.698, -0.134, 1.397], [-1.324, -0.377, 0.797], [-1.578, -1.122, -0.377], [-0.532, -1.114, 1.688], [-0.588, 0.924, 0.489], [0.686, 0.697, -0.276], [0.716, 0.847, -1.662], [1.876, 0.601, -2.39], [3.007, 0.201, -1.706], [4.133, -0.04, -2.397], [2.928, 0.07, -0.381], [1.851, 0.287, 0.377], [-3.384, -1.889, 1.006], [-2.604, 0.48, 2.29], [-3.328, 0.379, 0.668], [-0.725, -1.368, -0.75], [-1.114, -1.783, 2.068], [-0.384, 1.426, 1.434], [-1.259, 1.555, -0.095], [-0.178, 1.163, -2.181], [1.91, 0.72, -3.464], [3.926, -0.279, 0.161], [1.836, 0.151, 1.449]],
 "displacements": [[0.0, 0.0, 0.0], [0.0, 0.0, 0.0], [0.0, 0.0, 0.0], [0.0, 0.0, 0.0], [0.0, 0.0, 0.0], [0.0, 0.0, 0.0], [0.0, 0.0, 0.0], [0.0, 0.0, 0.0], [0.0, 0.0, 0.0], [0.0, 0.0, 0.0], [0.0, 0.0, 0.0], [-0.091, 0.032, -0.05], [0.0, 0.0, 0.0], [0.0, 0.0, 0.0], [0.0, 0.0, 0.0], [0.0, 0.0, 0.0], [0.0, 0.0, 0.0], [0.0, 0.0, 0.0], [0.0, 0.0, 0.0], [0.0, 0.0, 0.0], [0.0, 0.0, 0.0], [0.0, 0.0, 0.0], [0.0, 0.0, 0.0], [0.0, 0.0, 0.0]],
 "forces": [[-0.1, 0.2, 0.3], [-0.1, 0.6, 0.2], [0.7, -0.2, -0.2], [0.6, -0.3, -0.3], [0.0, 0.3, 0.0], [-1.4, 0.6, -0.9], [-8.9, 1.6, 4.2], [-0.2, -0.1, -0.6], [-1.4, 1.7, -10.1], [-20.3, 12.2, -56.6], [-0.8, -0.6, 8.7], [136.1, -47.2, 72.6], [-56.6, 14.9, 12.1], [-0.1, -0.3, -0.5], [0.1, -0.2, 0.0], [0.0, 0.0, 0.1], [-0.9, 0.2, 0.3], [0.1, -0.1, 0.0], [0.1, 0.0, 0.0], [-0.2, 0.2, 0.2], [-0.1, 0.0, 0.0], [-1.3, 0.3, 0.1], [-49.2, 17.4, -27.7], [4.0, -1.0, -2.0]],
 "work": [[0.0], [0.0], [0.0], [0.0], [0.0], [0.0], [0.0], [0.0], [0.0], [0.0], [0.0], [8.8], [0.0], [0.0], [0.0], [0.0], [0.0], [0.0], [0.0], [0.0], [0.0], [0.0], [0.0], [0.0]]}

Sum of the work: 8.8 kcal/mol. Energy above the relaxed shape: 9.2 kcal/mol

c1coc(CSCc2ccncc2)c1

{"atoms": ["C", "C", "O", "C", "C", "S", "C", "C", "C", "C", "N", "C", "C", "C", "H", "H", "H", "H", "H", "H", "H", "H", "H", "H", "H"],
 "positions": [[-0.901, 3.267, -0.77], [0.342, 3.739, -1.025], [1.285, 2.963, -0.426], [0.621, 1.97, 0.228], [1.434, 0.973, 0.956], [2.435, -0.094, -0.122], [1.073, -0.791, -1.141], [0.129, -1.65, -0.286], [0.539, -2.616, 0.631], [-0.422, -3.324, 1.339], [-1.739, -3.136, 1.206], [-2.123, -2.21, 0.326], [-1.238, -1.451, -0.433], [-0.719, 2.106, 0.049], [-1.827, 3.69, -1.116], [0.713, 4.578, -1.584], [2.156, 1.46, 1.61], [0.778, 0.356, 1.568], [0.596, -0.081, -1.664], [1.636, -1.498, -1.804], [1.591, -2.801, 0.802], [-0.123, -4.08, 2.054], [-3.19, -2.063, 0.225], [-1.614, -0.71, -1.127], [-1.476, 1.462, 0.462]],
 "displacements": [[0.0, 0.0, 0.0], [0.0, 0.0, 0.0], [0.0, 0.0, 0.0], [0.0, 0.0, 0.0], [0.0, 0.0, 0.0], [0.0, 0.0, 0.0], [-0.042, 0.062, -0.045], [0.0, 0.0, 0.0], [0.0, 0.0, 0.0], [0.0, 0.0, 0.0], [0.0, 0.0, 0.0], [0.0, 0.0, 0.0], [0.0, 0.0, 0.0], [0.0, 0.0, 0.0], [0.0, 0.0, 0.0], [0.0, 0.0, 0.0], [0.0, 0.0, 0.0], [0.0, 0.0, 0.0], [0.0, 0.0, 0.0], [0.0, 0.0, 0.0], [0.0, 0.0, 0.0], [0.0, 0.0, 0.0], [0.0, 0.0, 0.0], [0.0, 0.0, 0.0], [0.0, 0.0, 0.0]],
 "forces": [[0.3, -0.2, 0.1], [0.3, 0.4, -0.3], [-0.7, -0.1, 0.0], [0.5, 0.2, 0.3], [1.3, 0.6, 1.9], [-10.8, 1.9, -9.1], [62.6, -97.3, 59.4], [-1.3, 18.3, -14.3], [4.7, 2.6, -2.9], [0.0, 0.4, -0.9], [-0.6, 0.2, -0.2], [-0.6, 0.0, -0.1], [-2.6, -2.1, 2.1], [-0.1, -0.5, 0.4], [-0.1, 0.2, -0.1], [-0.1, -0.2, 0.1], [-0.3, 0.4, 0.4], [-0.2, -0.1, -0.1], [-39.6, 57.8, -42.5], [-12.5, 17.5, 5.5], [-0.1, 0.0, 0.2], [0.2, 0.3, -0.2], [-0.3, -0.2, 0.1], [-0.1, -0.5, 0.4], [0.2, 0.3, -0.2]],
 "work": [[0.0], [0.0], [0.0], [0.0], [0.0], [0.0], [5.7], [0.0], [0.0], [0.0], [0.0], [0.0], [0.0], [0.0], [0.0], [0.0], [0.0], [0.0], [0.0], [0.0], [0.0], [0.0], [0.0], [0.0], [0.0]]}

Sum of the work: 5.7 kcal/mol. Energy above the relaxed shape: 5.3 kcal/mol